## Computed conformers (isolated molecules, atoms numbered as in the SMILES, hydrogens last, machine-learned potential, ±0.4 kJ/mol)

### CS(=O)(=O)c1[nH]c([C@@H](C=O)CC(N)=O)cc1S

{"conformer": "1", "shape": "C1-S2-C5-N6 102°; N6-C7-C8-C9 154°; C7-C8-C9-O10 128°; C7-C8-C11-C12 70°; C8-C11-C12-N13 -169°; hydrogen bond N6-H···O14 2.16 Å", "delta_e_kj_per_mol": 0.00}
{"conformer": "2", "shape": "C1-S2-C5-N6 97°; N6-C7-C8-C9 -56°; C7-C8-C9-O10 -21°; C7-C8-C11-C12 -67°; C8-C11-C12-N13 158°; hydrogen bond N6-H···O14 2.14 Å", "delta_e_kj_per_mol": 5.04}
{"conformer": "3", "shape": "C1-S2-C5-N6 100°; N6-C7-C8-C9 -49°; C7-C8-C9-O10 65°; C7-C8-C11-C12 178°; C8-C11-C12-N13 -171°", "delta_e_kj_per_mol": 5.06}
{"conformer": "4", "shape": "C1-S2-C5-N6 103°; N6-C7-C8-C9 131°; C7-C8-C9-O10 120°; C7-C8-C11-C12 169°; C8-C11-C12-N13 145°", "delta_e_kj_per_mol": 10.00}

### C[C@@H]1CCSC[C@@]1(NC(=O)N[C@H]1NCCCS1)C(C)(C)C

{"conformer": "1", "shape": "C6-C7-N8-C9 26°; C7-N8-C9-O10 17°; N8-C9-N11-C12 172°; C9-N11-C12-N13 70°; C6-C7-C18-C19 -53°; hydrogen bond N13-H···O10 2.27 Å", "delta_e_kj_per_mol": 0.00}
{"conformer": "2", "shape": "C6-C7-N8-C9 39°; C7-N8-C9-O10 3°; N8-C9-N11-C12 30°; C9-N11-C12-N13 -65°; C6-C7-C18-C19 -155°; hydrogen bond N8-H···N13 1.99 Å", "delta_e_kj_per_mol": 1.54}
{"conformer": "3", "shape": "C6-C7-N8-C9 52°; C7-N8-C9-O10 130°; N8-C9-N11-C12 -173°; C9-N11-C12-N13 62°; C6-C7-C18-C19 78°", "delta_e_kj_per_mol": 3.23}
{"conformer": "4", "shape": "C6-C7-N8-C9 168°; C7-N8-C9-O10 -1°; N8-C9-N11-C12 -20°; C9-N11-C12-N13 77°; C6-C7-C18-C19 160°; hydrogen bond N8-H···N13 2.13 Å", "delta_e_kj_per_mol": 11.27}
{"conformer": "5", "shape": "C6-C7-N8-C9 56°; C7-N8-C9-O10 131°; N8-C9-N11-C12 -174°; C9-N11-C12-N13 149°; C6-C7-C18-C19 50°", "delta_e_kj_per_mol": 12.09}

### C[C@@H]1CCSC[C@]1(NC(=O)N[C@H]1NCCCS1)C(C)(C)C

{"conformer": "1", "shape": "C6-C7-N8-C9 165°; C7-N8-C9-O10 12°; N8-C9-N11-C12 -172°; C9-N11-C12-N13 61°; C6-C7-C18-C19 -158°", "delta_e_kj_per_mol": 0.00}
{"conformer": "2", "shape": "C6-C7-N8-C9 -48°; C7-N8-C9-O10 -136°; N8-C9-N11-C12 176°; C9-N11-C12-N13 92°; C6-C7-C18-C19 77°; C1 on C2 axial; N8 on C7 axial; C18 on C7 equatorial; N11 on C12 axial", "delta_e_kj_per_mol": 6.64}
{"conformer": "3", "shape": "C6-C7-N8-C9 -51°; C7-N8-C9-O10 11°; N8-C9-N11-C12 174°; C9-N11-C12-N13 120°; C6-C7-C18-C19 -89°; C1 on C2 equatorial; N8 on C7 equatorial; C18 on C7 axial; N11 on C12 equatorial", "delta_e_kj_per_mol": 16.33}
{"conformer": "4", "shape": "C6-C7-N8-C9 173°; C7-N8-C9-O10 4°; N8-C9-N11-C12 -2°; C9-N11-C12-N13 -56°; C6-C7-C18-C19 -34°", "delta_e_kj_per_mol": 20.63}
{"conformer": "5", "shape": "C6-C7-N8-C9 -35°; C7-N8-C9-O10 -1°; N8-C9-N11-C12 2°; C9-N11-C12-N13 164°; C6-C7-C18-C19 45°", "delta_e_kj_per_mol": 27.16}